# Calculated conformers of N#Cc1ccc(/C=C/C=C/C=C/Br)cc1 (isolated molecules, atoms numbered as in the SMILES, hydrogens last, ±0.4 kJ/mol)

| conformer | shape | energy above the lowest (kJ/mol) |
| --- | --- | --- |
| 1 | C5-C6-C7-C8 180°; C7-C8-C9-C10 -180°; C9-C10-C11-C12 -180° | 0.0 |
| 2 | C5-C6-C7-C8 6°; C7-C8-C9-C10 -179°; C9-C10-C11-C12 30° | 13.1 |
| 3 | C5-C6-C7-C8 -169°; C7-C8-C9-C10 25°; C9-C10-C11-C12 -179° | 13.8 |
| 4 | C5-C6-C7-C8 -168°; C7-C8-C9-C10 29°; C9-C10-C11-C12 34° | 26.2 |